Binding of pairs of molecules, calculated (isolated molecules, best geometry found, against the relaxed molecules far apart, machine-learned potential, ±0.4 kJ/mol):

pair: energy gained on contact (kJ/mol)
methanethiol, CS with fluoromethane, CF: 10
C#C[SiH2]C with c1cnc[nH]1: 22

11
CS and CF, energy gained on contact 10 kJ/mol
C -0.516 -1.661 -0.881
S -1.115 -1.010 0.697
H -0.137 -2.671 -0.766
H 0.295 -1.004 -1.181
H -1.296 -1.632 -1.634
H -2.099 -1.896 0.880
C 0.957 2.022 0.627
F 1.276 1.086 -0.346
H 1.872 2.314 1.136
H 0.503 2.882 0.143
H 0.259 1.569 1.325

19
C#C[SiH2]C and c1cnc[nH]1, energy gained on contact 22 kJ/mol
C -1.367 2.432 1.374
C -0.457 2.223 0.598
Si 0.922 1.945 -0.588
C 0.451 0.695 -1.874
H -2.163 2.636 2.049
H 2.086 1.500 0.200
H 1.226 3.254 -1.194
H 0.258 -0.281 -1.428
H -0.441 1.013 -2.412
H 1.262 0.584 -2.594
C -1.161 -1.836 0.388
C -0.291 -2.807 -0.025
N 0.976 -2.554 0.449
C 0.866 -1.444 1.141
N -0.408 -0.972 1.144
H -2.212 -1.686 0.223
H -0.501 -3.671 -0.630
H 1.666 -0.942 1.657
H -0.713 -0.092 1.522